# Conformers of CCCNC(=O)[C@H](C#N)CNC(C)=O, computed (gas phase, atoms numbered as in the SMILES, hydrogens last, ±0.1 kcal/mol)

conformer: shape | relative energy (kcal/mol)
1: C1-C2-C3-N4 179°; C2-C3-N4-C5 -84°; C3-N4-C5-O6 -4°; N4-C5-C7-C8 -32°; C5-C7-C10-N11 -69°; hydrogen bond N11-H···O6 2.29 Å | 0.00
2: C1-C2-C3-N4 -179°; C2-C3-N4-C5 84°; C3-N4-C5-O6 2°; N4-C5-C7-C8 -25°; C5-C7-C10-N11 -69°; hydrogen bond N11-H···O6 2.30 Å | 0.15
3: C1-C2-C3-N4 178°; C2-C3-N4-C5 169°; C3-N4-C5-O6 -2°; N4-C5-C7-C8 -27°; C5-C7-C10-N11 -70°; hydrogen bond N11-H···O6 2.29 Å | 0.62
4: C1-C2-C3-N4 -180°; C2-C3-N4-C5 -84°; C3-N4-C5-O6 -5°; N4-C5-C7-C8 -31°; C5-C7-C10-N11 58° | 1.10
5: C1-C2-C3-N4 -63°; C2-C3-N4-C5 -84°; C3-N4-C5-O6 -2°; N4-C5-C7-C8 -20°; C5-C7-C10-N11 -179° | 1.12